# Calculated enthalpies of homolysis (isolated molecules, 298.15 K, ±2 kJ/mol)

## CC(=O)NC1CC(OC(C)=O)C(=O)O1

bond: radicals formed | enthalpy of homolysis (kJ/mol)
N-H: CC(=O)[N]C1CC(OC(C)=O)C(=O)O1 + hydrogen atom, [H] | 458
C-O: CC(=O)NC1CC([O])C(=O)O1 + acetyl radical, C[C]=O | 418
C-N: CC([NH])=O + CC(=O)OC1C[CH]OC1=O | 415
C-H: [CH2]C(=O)OC1CC(NC(C)=O)OC1=O + hydrogen atom, [H] | 413
C-H: CC(=O)NC1[CH]C(OC(C)=O)C(=O)O1 + hydrogen atom, [H] | 412
C-H: [CH2]C(=O)NC1CC(OC(C)=O)C(=O)O1 + hydrogen atom, [H] | 412
C-N: acetyl radical, C[C]=O + CC(=O)OC1CC([NH])OC1=O | 410
C-H: CC(=O)N[C]1CC(OC(C)=O)C(=O)O1 + hydrogen atom, [H] | 409
C-C: CC(=O)NC1CC(O[C]=O)C(=O)O1 + methyl radical, [CH3] | 404
C-H: CC(=O)NC1C[C](OC(C)=O)C(=O)O1 + hydrogen atom, [H] | 396
C-C: methyl radical, [CH3] + CC(=O)OC1CC(N[C]=O)OC1=O | 374
C-O: CC(=O)NC1C[CH]C(=O)O1 + CC([O])=O | 347

## CC(=O)NCC(=O)C=CCC(C)C

C-H: CC(=O)NCC(=O)[C]=CCC(C)C + hydrogen atom, [H] | 468
N-H: CC(=O)[N]CC(=O)C=CCC(C)C + hydrogen atom, [H] | 457
C-H: CC(=O)NCC(=O)C=[C]CC(C)C + hydrogen atom, [H] | 450
C-C: [CH]=CC(=O)CNC(C)=O + [CH2]C(C)C | 431
C-H: [CH2]C(C)CC=CC(=O)CNC(C)=O + hydrogen atom, [H] | 426
C-C: CC(=O)NC[C]=O + [CH]=CCC(C)C | 419
C-H: [CH2]C(=O)NCC(=O)C=CCC(C)C + hydrogen atom, [H] | 415
C-N: acetyl radical, C[C]=O + CC(C)CC=CC(=O)C[NH] | 409
C-H: C[C](C)CC=CC(=O)CNC(C)=O + hydrogen atom, [H] | 407
C-N: CC([NH])=O + [CH2]C(=O)C=CCC(C)C | 385
C-C: methyl radical, [CH3] + CC(C)CC=CC(=O)CN[C]=O | 373
C-C: C[CH]CC=CC(=O)CNC(C)=O + methyl radical, [CH3] | 372
C-H: CC(=O)NCC(=O)C=C[CH]C(C)C + hydrogen atom, [H] | 355
C-H: CC(=O)N[CH]C(=O)C=CCC(C)C + hydrogen atom, [H] | 337
C-C: [CH2]NC(C)=O + CC(C)CC=C[C]=O | 329
C-C: [CH2]C=CC(=O)CNC(C)=O + isopropyl radical, C[CH]C | 297

## C=NC(C)=O

C-H: [CH]=NC(C)=O + hydrogen atom, [H] | 410
C-H: [CH2]C(=O)N=C + hydrogen atom, [H] | 405
C-N: C=[N] + acetyl radical, C[C]=O | 308
C-C: C=N[C]=O + methyl radical, [CH3] | 297